Conformers (computed, isolated molecules, atoms numbered as in the SMILES, hydrogens last, from a machine-learned potential, ±0.1 kcal/mol):

OB(O)/C=C\OCc1cccs1

conformer  shape                                                                                          energy above the lowest (kcal/mol)
1          H13-O1-B2-O3 0°; O1-B2-O3-H14 -180°; O1-B2-C4-C5 179°; C4-C5-O6-C7 -177°; C5-O6-C7-C8 -66°     0.00
2          H13-O1-B2-O3 0°; O1-B2-O3-H14 -180°; O1-B2-C4-C5 179°; C4-C5-O6-C7 -176°; C5-O6-C7-C8 179°     0.50
3          H13-O1-B2-O3 -180°; O1-B2-O3-H14 -180°; O1-B2-C4-C5 -179°; C4-C5-O6-C7 168°; C5-O6-C7-C8 -67°  2.32
4          H13-O1-B2-O3 -180°; O1-B2-O3-H14 180°; O1-B2-C4-C5 -1°; C4-C5-O6-C7 -172°; C5-O6-C7-C8 71°     2.86
5          H13-O1-B2-O3 -180°; O1-B2-O3-H14 180°; O1-B2-C4-C5 -1°; C4-C5-O6-C7 -169°; C5-O6-C7-C8 67°     2.89

C#CCCC(=O)/C=C(\O)CCl

conformer  shape                                                                                                                        energy above the lowest (kcal/mol)
1          C2-C3-C4-C5 180°; C3-C4-C5-O6 0°; C4-C5-C7-C8 -180°; C7-C8-O9-H18 0°; C7-C8-C10-Cl11 0°; hydrogen bond O9-H···O6 1.65 Å      0.00
2          C2-C3-C4-C5 70°; C3-C4-C5-O6 25°; C4-C5-C7-C8 -179°; C7-C8-O9-H18 0°; C7-C8-C10-Cl11 -2°; hydrogen bond O9-H···O6 1.64 Å     0.63
3          C2-C3-C4-C5 180°; C3-C4-C5-O6 0°; C4-C5-C7-C8 -180°; C7-C8-O9-H18 -1°; C7-C8-C10-Cl11 109°; hydrogen bond O9-H···O6 1.68 Å   0.81
4          C2-C3-C4-C5 -69°; C3-C4-C5-O6 -26°; C4-C5-C7-C8 179°; C7-C8-O9-H18 -1°; C7-C8-C10-Cl11 110°; hydrogen bond O9-H···O6 1.66 Å  1.41
5          C2-C3-C4-C5 -58°; C3-C4-C5-O6 119°; C4-C5-C7-C8 177°; C7-C8-O9-H18 1°; C7-C8-C10-Cl11 -2°; hydrogen bond O9-H···O6 1.64 Å    1.54

O=C(/C=C(/O)c1ccc(F)cc1)CC1CCC1

conformer  shape                                                                                          energy above the lowest (kcal/mol)
1          O1-C2-C3-C4 7°; C3-C4-O5-H19 170°; C3-C4-C6-C7 -54°; O1-C2-C13-C14 -8°; C2-C13-C14-C15 -70°    0.00
2          O1-C2-C3-C4 6°; C3-C4-O5-H19 -169°; C3-C4-C6-C7 51°; O1-C2-C13-C14 -103°; C2-C13-C14-C15 170°  0.32
3          O1-C2-C3-C4 169°; C3-C4-O5-H19 -6°; C3-C4-C6-C7 129°; O1-C2-C13-C14 28°; C2-C13-C14-C15 69°    0.76
4          O1-C2-C3-C4 4°; C3-C4-O5-H19 171°; C3-C4-C6-C7 130°; O1-C2-C13-C14 -9°; C2-C13-C14-C15 -74°    0.77
5          O1-C2-C3-C4 -4°; C3-C4-O5-H19 170°; C3-C4-C6-C7 132°; O1-C2-C13-C14 85°; C2-C13-C14-C15 51°    1.26

O=C(/C=C(\O)c1ccc(F)cc1)CC1CCC1

conformer  shape                                                                                                                        energy above the lowest (kcal/mol)
1          O1-C2-C3-C4 -1°; C3-C4-O5-H19 0°; C3-C4-C6-C7 -163°; O1-C2-C13-C14 12°; C2-C13-C14-C15 175°; hydrogen bond O5-H···O1 1.62 Å  0.00
2          O1-C2-C3-C4 0°; C3-C4-O5-H19 0°; C3-C4-C6-C7 169°; O1-C2-C13-C14 98°; C2-C13-C14-C15 -65°; hydrogen bond O5-H···O1 1.61 Å    0.05
3          O1-C2-C3-C4 -1°; C3-C4-O5-H19 0°; C3-C4-C6-C7 13°; O1-C2-C13-C14 102°; C2-C13-C14-C15 -169°; hydrogen bond O5-H···O1 1.61 Å  0.06
4          O1-C2-C3-C4 -1°; C3-C4-O5-H19 0°; C3-C4-C6-C7 17°; O1-C2-C13-C14 101°; C2-C13-C14-C15 179°; hydrogen bond O5-H···O1 1.61 Å   0.11

C=C[C@@H](OC/C=C/B(O)O)C(F)F

conformer  shape                                                                                   energy above the lowest (kcal/mol)
1          C1-C2-C3-O4 -5°; C2-C3-O4-C5 -91°; C3-O4-C5-C6 -71°; O4-C5-C6-C7 130°; C6-C7-B8-O9 17°  0.00
2          C1-C2-C3-O4 -7°; C2-C3-O4-C5 -86°; C3-O4-C5-C6 -69°; O4-C5-C6-C7 130°; C6-C7-B8-O9 -1°  0.27
3          C1-C2-C3-O4 -8°; C2-C3-O4-C5 -82°; C3-O4-C5-C6 170°; O4-C5-C6-C7 -4°; C6-C7-B8-O9 178°  0.33

C=C[C@@H](OC/C=C\B(O)O)C(F)F

conformer  shape                                                                                                                    energy above the lowest (kcal/mol)
1          C1-C2-C3-O4 -12°; C2-C3-O4-C5 -81°; C3-O4-C5-C6 169°; O4-C5-C6-C7 73°; C6-C7-B8-O9 -29°; hydrogen bond O9-H···O4 1.96 Å  0.00
2          C1-C2-C3-O4 -12°; C2-C3-O4-C5 -83°; C3-O4-C5-C6 169°; O4-C5-C6-C7 75°; C6-C7-B8-O9 -34°; hydrogen bond O9-H···O4 2.01 Å  4.50
3          C1-C2-C3-O4 118°; C2-C3-O4-C5 -74°; C3-O4-C5-C6 -70°; O4-C5-C6-C7 140°; C6-C7-B8-O9 -175°                                4.87
4          C1-C2-C3-O4 124°; C2-C3-O4-C5 -70°; C3-O4-C5-C6 -179°; O4-C5-C6-C7 157°; C6-C7-B8-O9 -175°                               5.14